**Effects of one substituent, calculated (gas phase, 298.15 K, from a machine-learned potential, ±0.02 eV)**

**Bond dissociation enthalpy**

| substituent | molecule | product | bond dissociation enthalpy (eV) |
| --- | --- | --- | --- |
| 2-furyl | CC(=O)OCC(CO)c1ccco1 | CC(=O)OC[CH]c1ccco1 + [CH2]O | 3.183 |
| cyano | CC(=O)OCC(C#N)CO | CC(=O)OC[CH]C#N + [CH2]O | 3.599 |
| isopropyl | CC(=O)OCC(CO)C(C)C | CC(=O)OC[CH]C(C)C + [CH2]O | 3.795 |
| methyl | CC(=O)OCC(C)CO | C[CH]COC(C)=O + [CH2]O | 3.854 |
| bromo | CC(=O)OCC(Br)CO | CC(=O)OC[CH]Br + [CH2]O | 3.874 |
| H | CC(=O)OCCCO | [CH2]COC(C)=O + [CH2]O | 3.928 |

| substituent | molecule | product | bond dissociation enthalpy (eV) |
| --- | --- | --- | --- |
| ethyl | CC#CCOC(=O)OCCC | [CH2]C#CC + CCCOC([O])=O | 3.241 |
| methyl | CC#CCOC(=O)OCC | [CH2]C#CC + CCOC([O])=O | 3.241 |
| silyl | CC#CCOC(=O)OC[SiH3] | [CH2]C#CC + [O]C(=O)OC[SiH3] | 3.251 |
| H | CC#CCOC(=O)OC | [CH2]C#CC + COC([O])=O | 3.253 |
| formyl | CC#CCOC(=O)OCC=O | [CH2]C#CC + [O]C(=O)OCC=O | 3.320 |
| cyano | CC#CCOC(=O)OCC#N | [CH2]C#CC + N#CCOC([O])=O | 3.363 |

**Imine formation with methylamine with CN**

| substituent | molecule | product | reaction enthalpy (eV) |
| --- | --- | --- | --- |
| nitro | O=C(C[N+](=O)[O-])c1cccc(F)c1 | CN=C(C[N+](=O)[O-])c1cccc(F)c1 + O | -0.095 |
| bromo | O=C(CBr)c1cccc(F)c1 | CN=C(CBr)c1cccc(F)c1 + O | -0.084 |
| trifluoromethyl | O=C(CC(F)(F)F)c1cccc(F)c1 | CN=C(CC(F)(F)F)c1cccc(F)c1 + O | -0.061 |
| vinyl | C=CCC(=O)c1cccc(F)c1 | C=CCC(=NC)c1cccc(F)c1 + O | -0.052 |
| carboxy | O=C(O)CC(=O)c1cccc(F)c1 | CN=C(CC(=O)O)c1cccc(F)c1 + O | -0.043 |
| phenyl | O=C(Cc1ccccc1)c1cccc(F)c1 | CN=C(Cc1ccccc1)c1cccc(F)c1 + O | -0.038 |
| mercapto | O=C(CS)c1cccc(F)c1 | CN=C(CS)c1cccc(F)c1 + O | -0.025 |
| hydroxy | O=C(CO)c1cccc(F)c1 | CN=C(CO)c1cccc(F)c1 + O | -0.022 |
| dimethylamino | CN(C)CC(=O)c1cccc(F)c1 | CN=C(CN(C)C)c1cccc(F)c1 + O | -0.012 |
| acetoxy | CC(=O)OCC(=O)c1cccc(F)c1 | CN=C(COC(C)=O)c1cccc(F)c1 + O | -0.007 |
| carbamoyl | NC(=O)CC(=O)c1cccc(F)c1 | CN=C(CC(N)=O)c1cccc(F)c1 + O | -0.002 |
| methoxy | COCC(=O)c1cccc(F)c1 | CN=C(COC)c1cccc(F)c1 + O | 0.001 |
| acetamido | CC(=O)NCC(=O)c1cccc(F)c1 | CN=C(CNC(C)=O)c1cccc(F)c1 + O | 0.004 |
| ethyl | CCCC(=O)c1cccc(F)c1 | CCCC(=NC)c1cccc(F)c1 + O | 0.012 |
| methylthio | CSCC(=O)c1cccc(F)c1 | CN=C(CSC)c1cccc(F)c1 + O | 0.016 |
| cyclopropyl | O=C(CC1CC1)c1cccc(F)c1 | CN=C(CC1CC1)c1cccc(F)c1 + O | 0.021 |
| isopropyl | CC(C)CC(=O)c1cccc(F)c1 | CN=C(CC(C)C)c1cccc(F)c1 + O | 0.028 |
| tert-butyl | CC(C)(C)CC(=O)c1cccc(F)c1 | CN=C(CC(C)(C)C)c1cccc(F)c1 + O | 0.031 |
| amino | NCC(=O)c1cccc(F)c1 | CN=C(CN)c1cccc(F)c1 + O | 0.031 |
| methyl | CCC(=O)c1cccc(F)c1 | CCC(=NC)c1cccc(F)c1 + O | 0.034 |